# Bond lengths and angles, calculated (isolated molecules, atoms numbered as in the SMILES, hydrogens last)

## C#C[C@H]1[C@@H](Cl)NCC[C@@]1(O)F

bond: length (Å)
C1#C2: 1.205
C2-C3: 1.458
C3-C4: 1.533
C4-Cl5: 1.836
C4-N6: 1.416
N6-C7: 1.462
C7-C8: 1.518
C8-C9: 1.510
C9-O10: 1.377
C9-F11: 1.386
C9-C3: 1.538

angle: value (degrees)
C1-C2-C3: 177.2
C2-C3-C4: 114.0
C2-C3-C9: 111.2
C4-C3-C9: 113.2
C3-C4-Cl5: 111.3
C3-C4-N6: 109.7
Cl5-C4-N6: 113.4
C4-N6-C7: 114.7
N6-C7-C8: 108.9
C7-C8-C9: 110.3
C8-C9-O10: 109.1
C8-C9-F11: 108.1
C8-C9-C3: 111.2
O10-C9-F11: 108.6

## C#C[C@H]1[C@H](N(C)C)[C@H](OC)S[C@H]1N(C)c1coc(CC)c1

bond: length (Å)
C1#C2: 1.205
C2-C3: 1.457
C3-C4: 1.533
C4-N5: 1.446
N5-C6: 1.448
N5-C7: 1.454
C4-C8: 1.537
C8-O9: 1.401
O9-C10: 1.414
C8-S11: 1.820
S11-C12: 1.838
C12-N13: 1.440
N13-C14: 1.446
N13-C15: 1.394
C15:C16: 1.362
C16:O17: 1.374
O17:C18: 1.355
C18-C19: 1.485
C19-C20: 1.527
C18:C21: 1.357
C12-C3: 1.556
C21:C15: 1.440

angle: value (degrees)
C1-C2-C3: 179.3
C2-C3-C4: 114.0
C2-C3-C12: 112.5
C4-C3-C12: 107.9
C3-C4-N5: 114.2
C3-C4-C8: 104.2
N5-C4-C8: 117.7
C4-N5-C6: 112.0
C4-N5-C7: 118.3
C6-N5-C7: 111.5
C4-C8-O9: 109.0
C4-C8-S11: 104.5
O9-C8-S11: 114.2
C8-O9-C10: 112.8

## C#C[C@H]1[C@H](N(C)C)[C@@H](OC)S[C@H]1N(C)c1coc(CC)c1

bond: length (Å)
C1#C2: 1.205
C2-C3: 1.461
C3-C4: 1.544
C4-N5: 1.464
N5-C6: 1.458
N5-C7: 1.459
C4-C8: 1.541
C8-O9: 1.406
O9-C10: 1.413
C8-S11: 1.822
S11-C12: 1.838
C12-N13: 1.437
N13-C14: 1.450
N13-C15: 1.400
C15:C16: 1.361
C16:O17: 1.370
O17:C18: 1.358
C18-C19: 1.485
C19-C20: 1.527
C18:C21: 1.356
C12-C3: 1.546
C21:C15: 1.440

angle: value (degrees)
C1-C2-C3: 179.5
C2-C3-C4: 113.9
C2-C3-C12: 111.4
C4-C3-C12: 111.3
C3-C4-N5: 112.0
C3-C4-C8: 109.3
N5-C4-C8: 109.1
C4-N5-C6: 113.1
C4-N5-C7: 109.8
C6-N5-C7: 107.9
C4-C8-O9: 107.8
C4-C8-S11: 109.1
O9-C8-S11: 114.4
C8-O9-C10: 112.6

## C#C[C@H]1[C@H](N(C)C)[C@@H](OC)S[C@@H]1N(C)c1coc(CC)c1

bond: length (Å)
C1#C2: 1.206
C2-C3: 1.459
C3-C4: 1.557
C4-N5: 1.455
N5-C6: 1.453
N5-C7: 1.453
C4-C8: 1.541
C8-O9: 1.406
O9-C10: 1.415
C8-S11: 1.818
S11-C12: 1.853
C12-N13: 1.430
N13-C14: 1.450
N13-C15: 1.400
C15:C16: 1.361
C16:O17: 1.370
O17:C18: 1.357
C18-C19: 1.486
C19-C20: 1.521
C18:C21: 1.356
C12-C3: 1.534
C21:C15: 1.439

angle: value (degrees)
C1-C2-C3: 178.1
C2-C3-C4: 112.7
C2-C3-C12: 110.9
C4-C3-C12: 107.7
C3-C4-N5: 115.9
C3-C4-C8: 109.1
N5-C4-C8: 111.0
C4-N5-C6: 115.0
C4-N5-C7: 111.8
C6-N5-C7: 110.3
C4-C8-O9: 106.7
C4-C8-S11: 108.0
O9-C8-S11: 112.7
C8-O9-C10: 112.8